Computed tautomers (gas phase, 298.15 K, from a machine-learned potential, ±0.3 kcal/mol):

tautomer A: tautomer B; ΔH (A to B) (kcal/mol); ΔG (A to B) (kcal/mol)
S=CC=CCC1CC1: SC=C=CCC1CC1; 16.2; 15.4
C#CC=C=CC=C(O)O: C#CC=C=CCC(=O)O; -18.6; -19.0
C=C=CC(=C)O: C=C=CC(C)=O; -11.4; -12.2
C=C=CC(=N)O: C=C=CC(N)=O; -12.2; -13.2
C=C=CC=C(O)O: C=C=CCC(=O)O; -18.7; -19.4
C=C=CN=C(C)O: C=C=CNC(C)=O; -12.3; -13.0
C=C=CNC(=C)O: C=C=CNC(C)=O; -25.3; -25.6